**Torsional profiles (calculated, isolated molecules, the rest relaxed at each angle, atoms numbered as in the SMILES, hydrogens last, machine-learned potential, ±0.1 kcal/mol)**

**c1cc(C2=NNCC2)ccn1**

{"c2_c3_c4_n5_angle_degrees": -165, "relative_energy_kcal_per_mol": 0.2}
{"c2_c3_c4_n5_angle_degrees": -150, "relative_energy_kcal_per_mol": 0.9}
{"c2_c3_c4_n5_angle_degrees": -135, "relative_energy_kcal_per_mol": 2.2}
{"c2_c3_c4_n5_angle_degrees": -120, "relative_energy_kcal_per_mol": 3.7}
{"c2_c3_c4_n5_angle_degrees": -105, "relative_energy_kcal_per_mol": 4.9}
{"c2_c3_c4_n5_angle_degrees": -90, "relative_energy_kcal_per_mol": 5.4}
{"c2_c3_c4_n5_angle_degrees": -75, "relative_energy_kcal_per_mol": 4.9}
{"c2_c3_c4_n5_angle_degrees": -60, "relative_energy_kcal_per_mol": 3.7}
{"c2_c3_c4_n5_angle_degrees": -45, "relative_energy_kcal_per_mol": 2.2}
{"c2_c3_c4_n5_angle_degrees": -30, "relative_energy_kcal_per_mol": 0.9}
{"c2_c3_c4_n5_angle_degrees": -15, "relative_energy_kcal_per_mol": 0.2}
{"c2_c3_c4_n5_angle_degrees": 0, "relative_energy_kcal_per_mol": 0.0}
{"c2_c3_c4_n5_angle_degrees": 15, "relative_energy_kcal_per_mol": 0.2}
{"c2_c3_c4_n5_angle_degrees": 30, "relative_energy_kcal_per_mol": 0.9}
{"c2_c3_c4_n5_angle_degrees": 45, "relative_energy_kcal_per_mol": 2.2}
{"c2_c3_c4_n5_angle_degrees": 60, "relative_energy_kcal_per_mol": 3.7}
{"c2_c3_c4_n5_angle_degrees": 75, "relative_energy_kcal_per_mol": 4.9}
{"c2_c3_c4_n5_angle_degrees": 90, "relative_energy_kcal_per_mol": 5.4}
{"c2_c3_c4_n5_angle_degrees": 105, "relative_energy_kcal_per_mol": 4.9}
{"c2_c3_c4_n5_angle_degrees": 120, "relative_energy_kcal_per_mol": 3.7}
{"c2_c3_c4_n5_angle_degrees": 135, "relative_energy_kcal_per_mol": 2.2}
{"c2_c3_c4_n5_angle_degrees": 150, "relative_energy_kcal_per_mol": 0.9}
{"c2_c3_c4_n5_angle_degrees": 165, "relative_energy_kcal_per_mol": 0.2}
{"c2_c3_c4_n5_angle_degrees": 180, "relative_energy_kcal_per_mol": 0.0}

**CP(C)C=C=CC(F)(F)F**

{"c1_p2_c4_c5_angle_degrees": -165, "relative_energy_kcal_per_mol": 1.6}
{"c1_p2_c4_c5_angle_degrees": -150, "relative_energy_kcal_per_mol": 1.1}
{"c1_p2_c4_c5_angle_degrees": -135, "relative_energy_kcal_per_mol": 0.4}
{"c1_p2_c4_c5_angle_degrees": -120, "relative_energy_kcal_per_mol": 0.0}
{"c1_p2_c4_c5_angle_degrees": -105, "relative_energy_kcal_per_mol": 0.1}
{"c1_p2_c4_c5_angle_degrees": -90, "relative_energy_kcal_per_mol": 0.6}
{"c1_p2_c4_c5_angle_degrees": -75, "relative_energy_kcal_per_mol": 1.2}
{"c1_p2_c4_c5_angle_degrees": -60, "relative_energy_kcal_per_mol": 1.6}
{"c1_p2_c4_c5_angle_degrees": -45, "relative_energy_kcal_per_mol": 1.4}
{"c1_p2_c4_c5_angle_degrees": -30, "relative_energy_kcal_per_mol": 0.7}
{"c1_p2_c4_c5_angle_degrees": -15, "relative_energy_kcal_per_mol": 0.3}
{"c1_p2_c4_c5_angle_degrees": 0, "relative_energy_kcal_per_mol": 0.4}
{"c1_p2_c4_c5_angle_degrees": 15, "relative_energy_kcal_per_mol": 0.3}
{"c1_p2_c4_c5_angle_degrees": 30, "relative_energy_kcal_per_mol": 0.7}
{"c1_p2_c4_c5_angle_degrees": 45, "relative_energy_kcal_per_mol": 1.4}
{"c1_p2_c4_c5_angle_degrees": 60, "relative_energy_kcal_per_mol": 1.6}
{"c1_p2_c4_c5_angle_degrees": 75, "relative_energy_kcal_per_mol": 1.2}
{"c1_p2_c4_c5_angle_degrees": 90, "relative_energy_kcal_per_mol": 0.6}
{"c1_p2_c4_c5_angle_degrees": 105, "relative_energy_kcal_per_mol": 0.1}
{"c1_p2_c4_c5_angle_degrees": 120, "relative_energy_kcal_per_mol": 0.0}
{"c1_p2_c4_c5_angle_degrees": 135, "relative_energy_kcal_per_mol": 0.4}
{"c1_p2_c4_c5_angle_degrees": 150, "relative_energy_kcal_per_mol": 1.1}
{"c1_p2_c4_c5_angle_degrees": 165, "relative_energy_kcal_per_mol": 1.6}
{"c1_p2_c4_c5_angle_degrees": 180, "relative_energy_kcal_per_mol": 1.9}